Conformers (calculated, gas phase, atoms numbered as in the SMILES, hydrogens last, ±0.1 kcal/mol):

C=C[C@@H](COC)OC(=O)CC(F)(F)F

| conformer | shape | energy above the lowest (kcal/mol) |
| --- | --- | --- |
| 1 | C1-C2-C3-C4 128°; C2-C3-C4-O5 -173°; C3-C4-O5-C6 -177°; C2-C3-O7-C8 86°; C3-O7-C8-O9 3° | 0.00 |
| 2 | C1-C2-C3-C4 115°; C2-C3-C4-O5 174°; C3-C4-O5-C6 80°; C2-C3-O7-C8 143°; C3-O7-C8-O9 -9° | 0.01 |
| 3 | C1-C2-C3-C4 116°; C2-C3-C4-O5 175°; C3-C4-O5-C6 79°; C2-C3-O7-C8 140°; C3-O7-C8-O9 -4° | 0.07 |
| 4 | C1-C2-C3-C4 127°; C2-C3-C4-O5 -174°; C3-C4-O5-C6 -179°; C2-C3-O7-C8 89°; C3-O7-C8-O9 0° | 0.07 |
| 5 | C1-C2-C3-C4 -119°; C2-C3-C4-O5 -175°; C3-C4-O5-C6 -177°; C2-C3-O7-C8 126°; C3-O7-C8-O9 -5° | 0.50 |

CC(C)[C@@H]1CC[C@@H](N(C)C)C1=O

| conformer | shape | energy above the lowest (kcal/mol) |
| --- | --- | --- |
| 1 | C1-C2-C4-C5 59°; C6-C7-N8-C9 -159° | 0.00 |
| 2 | C1-C2-C4-C5 58°; C6-C7-N8-C9 -173° | 0.10 |
| 3 | C1-C2-C4-C5 -47°; C6-C7-N8-C9 -159° | 0.66 |
| 4 | C1-C2-C4-C5 -163°; C6-C7-N8-C9 75° | 0.77 |
| 5 | C1-C2-C4-C5 -45°; C6-C7-N8-C9 -54° | 0.83 |